Conformers, calculated (gas phase, atoms numbered as in the SMILES, hydrogens last, from a machine-learned potential, ±0.4 kJ/mol)

CN(CC(C)(C)C)C(=O)CF:

conformer,shape,ΔE (kJ/mol)
1,C1-N2-C3-C4 100°; N2-C3-C4-C5 -59°; C1-N2-C8-O9 163°; N2-C8-C10-F11 -52°,0.0
2,C1-N2-C3-C4 -80°; N2-C3-C4-C5 -61°; C1-N2-C8-O9 7°; N2-C8-C10-F11 56°,2.7
3,C1-N2-C3-C4 85°; N2-C3-C4-C5 58°; C1-N2-C8-O9 -179°; N2-C8-C10-F11 62°,3.3
4,C1-N2-C3-C4 -98°; N2-C3-C4-C5 -62°; C1-N2-C8-O9 -170°; N2-C8-C10-F11 -180°,5.3
5,C1-N2-C3-C4 82°; N2-C3-C4-C5 61°; C1-N2-C8-O9 -6°; N2-C8-C10-F11 178°,8.5

CN(CC(C)(C)C)C(=O)CO:

conformer,shape,ΔE (kJ/mol)
1,C1-N2-C3-C4 -97°; N2-C3-C4-C5 179°; C1-N2-C8-O9 -170°; N2-C8-C10-O11 -179°; C8-C10-O11-H28 -1°; hydrogen bond O11-H···O9 1.94 Å,0.0
2,C1-N2-C3-C4 -82°; N2-C3-C4-C5 -61°; C1-N2-C8-O9 6°; N2-C8-C10-O11 -179°; C8-C10-O11-H28 -3°; hydrogen bond O11-H···O9 1.92 Å,2.9

CN(CC(C)(C)C)C(=O)C[N+](=O)[O-]:

conformer,shape,ΔE (kJ/mol)
1,C1-N2-C3-C4 87°; N2-C3-C4-C5 -61°; C1-N2-C8-O9 178°; N2-C8-C10-N11 -92°; C8-C10-N11-O12 41°,0.0
2,C1-N2-C3-C4 90°; N2-C3-C4-C5 -60°; C1-N2-C8-O9 173°; N2-C8-C10-N11 95°; C8-C10-N11-O12 148°,1.8
3,C1-N2-C3-C4 98°; N2-C3-C4-C5 -179°; C1-N2-C8-O9 169°; N2-C8-C10-N11 178°; C8-C10-N11-O12 91°,1.9
4,C1-N2-C3-C4 -89°; N2-C3-C4-C5 179°; C1-N2-C8-O9 -176°; N2-C8-C10-N11 171°; C8-C10-N11-O12 95°,2.2
5,C1-N2-C3-C4 98°; N2-C3-C4-C5 -178°; C1-N2-C8-O9 168°; N2-C8-C10-N11 -80°; C8-C10-N11-O12 95°,2.8

CN(CC(F)(F)F)C(=O)CBr:

conformer,shape,ΔE (kJ/mol)
1,C1-N2-C3-C4 -81°; N2-C3-C4-F5 180°; C1-N2-C8-O9 1°; N2-C8-C10-Br11 73°,0.0
2,C1-N2-C3-C4 77°; N2-C3-C4-F5 -62°; C1-N2-C8-O9 -178°; N2-C8-C10-Br11 80°,0.5
3,C1-N2-C3-C4 76°; N2-C3-C4-F5 -65°; C1-N2-C8-O9 -179°; N2-C8-C10-Br11 -72°,2.0
4,C1-N2-C3-C4 62°; N2-C3-C4-F5 -70°; C1-N2-C8-O9 -2°; N2-C8-C10-Br11 79°,9.7
5,C1-N2-C3-C4 74°; N2-C3-C4-F5 -63°; C1-N2-C8-O9 -177°; N2-C8-C10-Br11 -176°,11.3